Computed positions (Å) and forces (kcal/mol/Å, ±0.2), one bond to hydrogen stretched or pressed. Atoms in the order of the SMILES, hydrogens last

molecule                   bond    relaxed length (Å)  length (Å)  force on H, away from its neighbour (kcal/mol/Å)  energy above the relaxed shape (kcal/mol)
CC(=O)OOC(=O)CC(F)F        C8–H15  1.088               1.414       -107.0                                            23.5
CSCNC(=O)[C@H](N)c1ccccc1  C3–H19  1.088               1.196       -60.6                                             3.6

# CC(=O)OOC(=O)CC(F)F

atom  x (Å)   y (Å)   z (Å)   Fx (kcal/mol/Å)  Fy (kcal/mol/Å)  Fz (kcal/mol/Å)
C1    -2.727  0.361   -2.218  0.0              0.1              0.0
C2    -1.921  -0.200  -1.088  0.1              -0.2             -1.2
O3    -2.254  -0.375  0.041   -0.1             0.1              0.8
O4    -0.657  -0.480  -1.570  -0.6             0.5              0.5
O5    0.163   -0.999  -0.520  -0.2             0.0              -0.7
C6    0.602   0.016   0.284   1.5              -7.7             -3.7
O7    0.368   1.172   0.119   0.8              0.7              1.4
C8    1.391   -0.591  1.412   33.6             -77.1            -22.0
C9    2.516   0.325   1.821   4.9              -9.7             -2.4
F10   3.125   -0.187  2.919   -0.3             1.4              0.2
F11   3.443   0.374   0.831   -0.2             1.5              0.6
H12   -2.561  -0.204  -3.131  0.0              0.1              0.2
H13   -3.774  0.341   -1.939  0.1              -0.1             0.0
H14   -2.413  1.389   -2.389  0.0              0.1              0.0
H15   1.914   -1.855  1.055   -39.3            95.8             27.1
H16   0.711   -0.720  2.253   1.3              -5.8             -0.6
H17   2.196   1.341   2.038   -1.5             0.2              -0.3

# CSCNC(=O)[C@H](N)c1ccccc1

atom  x (Å)   y (Å)   z (Å)   Fx (kcal/mol/Å)  Fy (kcal/mol/Å)  Fz (kcal/mol/Å)
C1    -3.503  -2.235  1.266   -0.3             -0.8             -0.2
S2    -4.153  -0.570  1.054   -0.3             2.2              -0.4
C3    -2.932  0.058   -0.122  -17.1            49.7             -14.6
N4    -1.602  0.165   0.412   -2.6             2.2              0.4
C5    -0.625  -0.710  0.087   0.6              -0.2             -0.1
O6    -0.753  -1.631  -0.700  -0.1             -0.5             -0.2
C7    0.725   -0.432  0.761   0.1              -0.5             0.0
N8    0.546   0.309   2.007   -0.1             0.2              -0.2
C9    1.583   0.339   -0.217  0.0              0.2              0.1
C10   2.262   -0.352  -1.220  0.3              0.3              -0.4
C11   3.028   0.335   -2.153  -0.3             -0.4             0.0
C12   3.124   1.722   -2.094  0.0              -0.2             0.4
C13   2.447   2.415   -1.098  -0.1             0.5              -0.1
C14   1.675   1.729   -0.165  0.3              -0.3             -0.4
H15   -2.495  -2.209  1.673   0.3              0.0              0.2
H16   -3.498  -2.771  0.320   0.0              0.1              0.0
H17   -4.159  -2.742  1.971   0.4              0.4              -0.4
H18   -2.883  -0.599  -0.987  -0.7             1.8              -0.7
H19   -3.332  1.133   -0.461  20.1             -54.6            16.8
H20   -1.390  0.827   1.143   -0.2             -0.4             -0.6
H21   1.175   -1.418  0.901   -0.1             0.1              -0.1
H22   0.186   -0.303  2.727   -0.1             -0.1             0.2
H23   1.439   0.656   2.330   0.0              0.0              0.0
H24   2.174   -1.429  -1.272  0.1              -0.1             0.1
H25   3.550   -0.212  -2.926  -0.1             0.1              0.1
H26   3.721   2.256   -2.818  0.1              0.1              0.0
H27   2.514   3.493   -1.047  0.0              -0.3             0.0
H28   1.140   2.273   0.599   -0.2             0.3              0.3